**Electron affinities of radicals, computed (gas phase, 298.15 K, ±2 kJ/mol)**

radical                      anion                         electron affinity (kJ/mol)
C#CCC=COCC(=C)[CH]C(C)=O     C#CCC=COCC(=C)[CH-]C(C)=O     207.2
C#CCC=COCC(=C)CC([CH2])=O    C#CCC=COCC(=C)CC([CH2-])=O    218.3
[CH2]C(=O)OC=COCC(=C)Br      C=C(Br)COC=COC([CH2-])=O      223.2
C#CC=COCC(=C)S([CH2])(=O)=O  C#CC=COCC(=C)S([CH2-])(=O)=O  260.6
[C]#CCC=COCC(=C)C            [C-]#CCC=COCC(=C)C            289.1
[C]#CC=COCC(=C)SC            [C-]#CC=COCC(=C)SC            298.0
[C]#CC=COCC(=C)c1cccs1       [C-]#CC=COCC(=C)c1cccs1       298.7
[C]#CCC(=C)COC=C             [C-]#CCC(=C)COC=C             305.0
[C]#CCC=COCC(=C)CC(C)=O      [C-]#CCC=COCC(=C)CC(C)=O      305.9
[C]#CC=COCC(=C)S(C)(=O)=O    [C-]#CC=COCC(=C)S(C)(=O)=O    315.8
[C]#CCC(=C)COC=CN(C)C        [C-]#CCC(=C)COC=CN(C)C        317.8